Conformers, computed (gas phase, atoms numbered as in the SMILES, hydrogens last, machine-learned potential, ±0.4 kJ/mol)

CC(=O)[C@H]1CC[C@@H](CO)C[C@H]1C1CC1:

conformer: shape | ΔE (kJ/mol)
1: C1-C2-C4-C5 85°; C6-C7-C8-O9 58°; C7-C8-O9-H26 58°; C10-C11-C12-C13 -155°; C2 on C4 axial; C8 on C7 equatorial; C12 on C11 equatorial | 0.00
2: C1-C2-C4-C5 123°; C6-C7-C8-O9 -177°; C7-C8-O9-H26 66°; C10-C11-C12-C13 -156°; C2 on C4 axial; C8 on C7 equatorial; C12 on C11 equatorial | 0.94
3: C1-C2-C4-C5 121°; C6-C7-C8-O9 -175°; C7-C8-O9-H26 -73°; C10-C11-C12-C13 -33°; C2 on C4 axial; C8 on C7 equatorial; C12 on C11 equatorial | 6.10
4: C1-C2-C4-C5 -43°; C6-C7-C8-O9 -61°; C7-C8-O9-H26 -179°; C10-C11-C12-C13 -153°; C2 on C4 axial; C8 on C7 equatorial; C12 on C11 equatorial | 14.66
5: C1-C2-C4-C5 -46°; C6-C7-C8-O9 -177°; C7-C8-O9-H26 67°; C10-C11-C12-C13 -153°; C2 on C4 axial; C8 on C7 equatorial; C12 on C11 equatorial | 16.09

CC(=O)[C@H]1CC[C@H]([N+](=O)[O-])[C@H](Cl)C1:

1: C1-C2-C4-C5 85°; C6-C7-N8-O9 -2°; C2 on C4 equatorial; N8 on C7 equatorial; Cl12 on C11 axial | 0.00
2: C1-C2-C4-C5 -39°; C6-C7-N8-O9 -3°; C2 on C4 equatorial; N8 on C7 equatorial; Cl12 on C11 axial | 9.38
3: C1-C2-C4-C5 80°; C6-C7-N8-O9 -176° | 22.82
4: C1-C2-C4-C5 87°; C6-C7-N8-O9 -16° | 25.21
5: C1-C2-C4-C5 167°; C6-C7-N8-O9 -57° | 28.34